Calculated electron affinities of radicals (isolated molecules, 298.15 K, machine-learned potential, ±0.6 kcal/mol):

| radical | anion | electron affinity (kcal/mol) |
| --- | --- | --- |
| C=C(C)C=C([NH])C1CC1 | C=C(C)C=C([NH-])C1CC1 | 34.5 |
| Cc1ccc([CH]C(=O)ON=CCCO)cc1 | Cc1ccc([CH-]C(=O)ON=CCCO)cc1 | 53.2 |
| Cc1ccc(CC(=O)ON=CCC[O])cc1 | Cc1ccc(CC(=O)ON=CCC[O-])cc1 | 56.9 |
| [O]B(O)COC=CC=O | O=CC=COCB([O-])O | 84.3 |